## Pair of linked rings of single atoms of O and Si, Si12O12, computed

Start (Å):
O 3.38 0.01 -0.00
Si 2.80 1.60 0.01
O 1.60 2.83 0.01
Si 0.01 3.29 -0.01
O -1.73 2.89 -0.09
Si -2.84 1.56 -0.02
O -3.22 0.02 -0.03
Si -2.70 -1.55 -0.12
O -1.64 -2.90 -0.03
Si 0.05 -3.25 -0.00
O 1.59 -2.74 -0.05
Si 2.80 -1.57 -0.01
O 6.70 -0.05 -0.02
Si 6.22 -0.01 1.59
O 4.96 0.11 2.85
Si 3.33 0.05 3.22
O 1.63 -0.05 2.93
Si 0.63 0.04 1.63
O 0.31 0.03 0.09
Si 0.54 -0.02 -1.50
O 1.77 0.00 -2.91
Si 3.40 -0.09 -3.25
O 4.99 -0.01 -2.68
Si 6.11 -0.03 -1.66

Relaxed: Si12O12
Energy released: 2051 kJ/mol, ±2%

Heated to 2200 K, 1.5 ps at each temperature: Si7O7 and Si5O5

## Spiral of single atoms of C and O, C13O16

Start (Å):
O -0.29 0.94 -0.01
O -1.30 0.04 -0.04
C -1.12 -1.42 0.03
C 0.10 -2.10 0.02
O 1.48 -1.87 0.17
C 2.58 -0.79 -0.05
C 2.81 0.60 0.04
O 2.35 2.08 -0.04
O 1.36 2.99 0.08
O 0.06 3.33 0.04
C -1.38 3.41 0.05
O -2.61 2.74 0.01
O -3.51 1.67 -0.14
O -4.11 0.31 0.03
C -4.18 -1.11 0.02
O -3.52 -2.59 -0.05
C -2.85 -3.63 0.09
C -1.61 -4.43 0.02
O -0.22 -4.76 -0.05
O 1.36 -4.92 0.04
O 2.57 -4.38 -0.07
O 3.79 -3.66 -0.01
C 4.67 -2.48 0.01
C 5.34 -1.19 -0.11
C 5.57 0.26 -0.09
C 5.50 1.62 -0.02
C 5.07 3.05 0.03
O 4.07 4.18 -0.05
O 3.18 5.20 0.03

Relaxed: C4O4, C5O3, C2O2, CO2 (carbon dioxide), 2 O2 and CO (carbon monoxide)
Energy released: 53.4 eV, ±2%

Heated to 2200 K, 1.5 ps at each temperature: C3O, CO2 (carbon dioxide), 2 O2 and 9 CO (carbon monoxide)

## Spring of single atoms of Si, Si25

Start (Å):
Si (2.76, 0.02, 0.05); Si (2.09, 1.60, 0.36); Si (0.62, 2.55, 0.76); Si (-0.86, 2.51, 1.07); Si (-2.28, 1.39, 1.41); Si (-2.59, -0.16, 1.79); Si (-1.96, -1.69, 2.05); Si (-0.49, -2.70, 2.53); Si (1.10, -2.28, 2.89); Si (2.31, -1.16, 3.20); Si (2.70, 0.47, 3.53); Si (1.70, 1.96, 3.90); Si (0.15, 2.59, 4.17); Si (-1.40, 2.31, 4.57); Si (-2.50, 1.01, 4.97); Si (-2.59, -0.76, 5.32); Si (-1.65, -2.11, 5.54); Si (-0.12, -2.54, 6.11); Si (1.61, -2.23, 6.40); Si (2.49, -0.70, 6.78); Si (2.49, 0.91, 7.30); Si (1.43, 2.14, 7.56); Si (-0.20, 2.62, 7.81); Si (-1.76, 1.94, 8.23); Si (-2.59, 0.51, 8.42)

Relaxed: Si25
Energy released: 10225 kJ/mol, ±2%

Relaxed positions (Å):
Si (4.01, -0.39, 3.42); Si (2.57, 1.08, 2.27); Si (0.83, 2.60, 2.84); Si (-1.04, 3.35, 1.58); Si (-1.45, 1.60, 3.06); Si (-0.80, -0.65, 3.26); Si (-1.70, -2.76, 2.76); Si (-0.46, -4.56, 1.99); Si (1.39, -3.28, 2.79); Si (1.49, -0.94, 2.68); Si (2.32, 0.14, 4.85); Si (0.12, 2.04, 5.02); Si (0.98, 4.42, 4.39); Si (-1.36, 4.38, 3.72); Si (-2.34, 2.08, 5.25); Si (-1.22, -1.25, 5.49); Si (-2.56, -3.16, 4.94); Si (-0.53, -4.26, 4.37); Si (1.82, -4.07, 4.99); Si (1.00, -1.89, 5.07); Si (1.26, 1.10, 6.80); Si (1.33, 3.60, 6.74); Si (-0.95, 3.95, 6.20); Si (-3.09, 4.40, 5.37); Si (-1.16, 0.64, 6.90)

## Tree of single atoms of C and H, C6H6

Start (Å):
H 0.05 -0.01 -0.07
C 0.01 0.94 0.03
H 0.02 1.74 -0.03
C 0.08 2.70 0.05
H -0.01 3.62 0.05
C 0.02 4.54 -0.00
H -1.80 2.03 0.08
C -0.97 1.59 -0.06
H 0.96 1.64 0.10
C 1.87 2.00 0.02
H -1.39 3.62 -0.00
C 1.26 3.54 -0.05

Relaxed: C6H6
Energy released: 3781 kJ/mol, ±2%